## Binding of pairs of molecules (calculated, isolated molecules, best geometry found, against the relaxed molecules far apart, from a machine-learned potential, ±0.4 kJ/mol)

{"pair": "S with c1cnc[nH]1", "binding_energy_kj_per_mol": 20, "closest_contact": "H···N 2.17 Å"}
{"pair": "C=CC(=C)OC with O=c1cccc[nH]1", "binding_energy_kj_per_mol": 35, "closest_contact": "O···H 2.01 Å"}
{"pair": "O=C(O)/C=C/P with CC=O", "binding_energy_kj_per_mol": 43, "closest_contact": "H···O 1.75 Å"}

12
S and c1cnc[nH]1, binding energy 20 kJ/mol
S 0.761 3.477 -0.443
H -0.028 2.398 -0.288
H 0.548 3.524 -1.762
C -0.628 -1.893 0.497
C -1.336 -0.734 0.355
N -0.490 0.311 0.055
C 0.712 -0.214 0.017
N 0.684 -1.545 0.277
H -0.924 -2.900 0.725
H -2.396 -0.589 0.451
H 1.621 0.324 -0.191
H 1.476 -2.159 0.306

18
O=C(O)/C=C/P and CC=O, binding energy 43 kJ/mol
O 0.422 -0.425 -0.351
C 0.446 0.079 0.752
O -0.427 0.993 1.168
C 1.441 -0.247 1.800
C 2.400 -1.146 1.562
P 3.774 -1.538 2.673
H -1.059 1.177 0.436
H 1.345 0.269 2.745
H 2.418 -1.604 0.578
H 3.135 -1.195 3.883
H 3.516 -2.921 2.791
C -2.863 1.005 -3.102
C -2.005 0.855 -1.892
O -2.173 1.502 -0.876
H -3.321 0.043 -3.334
H -2.237 1.270 -3.955
H -3.627 1.759 -2.944
H -1.186 0.124 -1.931